# Reaction thermochemistry, computed (isolated molecules, 298.15 K, from a machine-learned potential, ±0.7 kcal/mol)

reaction: type | ΔH (kcal/mol) | ΔG (kcal/mol)
FC(F)C12CCCCC1c1ncsc1CCC2 + nitric acid, O[N+](=O)[O-] ⇌ O=[N+]([O-])c1nc2c(s1)CCCC1(C(F)F)CCCCC21 + water, O: nitration of the aromatic ring with nitric acid | -24.5 | -23.0
CC(=O)OB(O[Si](C)(C)CC(=O)O)C1CCC2CCCC21 + methanol, CO ⇌ COC(=O)C[Si](C)(C)OB(OC(C)=O)C1CCC2CCCC21 + water, O: esterification with methanol | -3.9 | -3.3
CCC1CC(Br)CO1 + chlorine, ClCl ⇌ CCC1(Cl)CC(Br)CO1 + hydrogen chloride, Cl: chlorination of a saturated carbon | -35.5 | -34.8
N#CSc1nccc(C#N)c1OC(F)(F)F + hydrogen peroxide, OO ⇌ N#Cc1ccnc(S(=O)C#N)c1OC(F)(F)F + water, O: oxidation of the sulfur atom with hydrogen peroxide | -34.8 | -33.7
C=CCC(=NO)C(N)=O + chlorine, ClCl ⇌ C=CC(Cl)C(=NO)C(N)=O + hydrogen chloride, Cl: chlorination of a saturated carbon | -24.9 | -24.1
COCC=C=Cc1ccccc1 + water, O ⇌ COCC=CC(O)c1ccccc1: addition of water to the C=C bond | -16.8 | -5.2
C#CC1(Oc2cn[nH]c2)CCSC1 + hydrogen, [H][H] ⇌ C=CC1(Oc2cn[nH]c2)CCSC1: hydrogenation of the C#C bond to C=C | -41.6 | -32.7